# Reaction enthalpies from bond strengths (computed, isolated molecules, 298.15 K, bond dissociation enthalpies in kJ/mol, from a machine-learned potential, ±2 kJ/mol)

CC(C)N1CCOC(Br)C1 + hydrogen peroxide, OO -> CC(O)N1CCOC(Br)C1 + methanol, CO; broken C-C in CC(C)N1CCOC(Br)C1 341, O-O in hydrogen peroxide, OO 210; formed C-O in CC(O)N1CCOC(Br)C1 390, C-O in methanol, CO 384; ΔH 551 - 774 = -223 kJ/mol

NC(=O)c1cc(C=O)on1 + chlorine, ClCl -> NC(=O)c1noc(C=O)c1Cl + hydrogen chloride, Cl; broken C-H in NC(=O)c1cc(C=O)on1 520, Cl-Cl in chlorine, ClCl 242; formed C-Cl in NC(=O)c1noc(C=O)c1Cl 419, H-Cl in hydrogen chloride, Cl 431; ΔH 762 - 850 = -88 kJ/mol

[N-]=[N+]=CC(=O)CBr + hydrogen fluoride, F -> O=C(F)CBr + diazomethane, C=[N+]=[N-]; broken C-C in [N-]=[N+]=CC(=O)CBr 371, F-H in hydrogen fluoride, F 570; formed C-F in O=C(F)CBr 492, C-H in diazomethane, C=[N+]=[N-] 411; ΔH 941 - 903 = 38 kJ/mol

c1ccc2cocc2c1 + chloromethane, CCl -> methane, C + Clc1cccc2cocc12; broken H-C in c1ccc2cocc2c1 473, C-Cl in chloromethane, CCl 350; formed H-C in methane, C 438, C-Cl in Clc1cccc2cocc12 409; ΔH 823 - 847 = -24 kJ/mol

CC(C)(C)COCS(C)(=O)=O + hydrogen chloride, Cl -> CS(=O)(=O)COCCl + isobutane, CC(C)C; broken C-C in CC(C)(C)COCS(C)(=O)=O 364, Cl-H in hydrogen chloride, Cl 431; formed C-Cl in CS(=O)(=O)COCCl 352, C-H in isobutane, CC(C)C 405; ΔH 795 - 757 = 38 kJ/mol